## Computed electron affinities of radicals (isolated molecules, 298.15 K, machine-learned potential, ±0.5 kcal/mol)

radical,anion,electron affinity (kcal/mol)
CCc1nccc(C[NH])n1,CCc1nccc(C[NH-])n1,29.4
CC(C)[CH]C(=O)Nc1ccccc1,CC(C)[CH-]C(=O)Nc1ccccc1,42.0
C=C(C)CC(C[O])C1CCC1,C=C(C)CC(C[O-])C1CCC1,46.0
C=CC1=CC=C(CN)[N]1,C=Cc1ccc(CN)[n-]1,51.6
[O]CC1=CC(c2ccc(Cl)cc2)C1,[O-]CC1=CC(c2ccc(Cl)cc2)C1,52.4
CCC(=O)C[CH]C(=O)CC(=O)O,CCC(=O)C[CH-]C(=O)CC(=O)O,55.7
CSC1=NC(Br)=C[N]1,CSc1nc(Br)c[n-]1,62.4
CC(C)CC(=O)[N]c1ccccc1,CC(C)CC(=O)[N-]c1ccccc1,62.7
CCC(=O)CCC(=O)[CH]C(=O)O,CCC(=O)CCC(=O)[CH-]C(=O)O,78.6
C=CC[N]C(=O)c1cccc(C#N)c1,C=CC[N-]C(=O)c1cccc(C#N)c1,79.1
CCC(=O)CCC(=O)CC([O])=O,CCC(=O)CCC(=O)CC(=O)[O-],90.2